Computed positions (Å), displacements from the relaxed shape (Å), forces (eV/Å, ±0.009) and work on the way back, half of force times distance (eV), distorted molecules. Atoms in the order of the SMILES, hydrogens last

# C=C=CC(=O)OC

C1: at (0.285, -2.400, -2.169); moved by (-0.002, 0.011, -0.060); force (6.236, -0.402, 3.085); work (0.101)
C2: at (0.356, -1.271, -1.598); moved by (-0.014, -0.043, -0.028); force (-0.356, 4.036, 1.787); work (0.109)
C3: at (0.312, -0.043, -1.053); moved by (-0.138, -0.003, -0.031); force (1.803, -0.522, -1.119); work (0.106)
C4: at (-0.180, 0.146, 0.391); moved by (-0.101, -0.060, 0.052); force (6.084, 6.897, -9.542); work (0.762)
O5: at (-0.663, -0.647, 0.951); moved by (-0.070, -0.039, -0.110); force (-6.614, -9.704, 8.120); work (0.026)
O6: at (0.137, 1.355, 0.713); moved by (0.044, -0.143, 0.041); force (1.038, 4.612, -0.137); work (0.310)
C7: at (-0.333, 1.941, 1.895); moved by (0.062, 0.105, -0.079); force (-1.893, -11.734, 1.907); work (0.750)
H8: at (-0.469, -2.658, -2.666); moved by (0.108, 0.034, 0.028); force (-6.032, -2.095, -4.162); work (0.420)
H9: at (1.106, -3.109, -2.052); moved by (0.029, 0.027, -0.080); force (-0.263, 0.115, -0.022); work (0.001)
H10: at (0.940, 0.767, -1.575); moved by (0.042, -0.024, -0.027); force (-1.395, -1.128, 0.891); work (0.028)
H11: at (-1.416, 1.699, 2.013); moved by (0.047, 0.050, -0.021); force (0.761, 0.348, -0.070); work (-0.027)
H12: at (-0.145, 2.796, 2.209); moved by (0.035, -0.094, 0.109); force (2.212, 8.244, 0.811); work (0.305)
H13: at (0.223, 1.283, 2.763); moved by (0.112, 0.038, 0.030); force (-1.581, 1.334, -1.548); work (0.086)

Sum of the work: 2.977 eV. Energy above the relaxed shape: 2.882 eV

# CS(=O)(=O)[C@@H](O)/C=C/C(=O)Oc1ccccc1

C1: at (-1.878, 3.635, 0.351); moved by (0.000, 0.000, 0.000); force (0.023, -0.024, 0.032); work (0.000)
S2: at (-3.328, 2.856, 0.981); moved by (0.000, 0.000, 0.000); force (-0.009, 0.019, 0.009); work (0.000)
O3: at (-3.253, 2.787, 2.409); moved by (0.000, 0.000, 0.000); force (0.005, -0.004, -0.006); work (0.000)
O4: at (-4.471, 3.443, 0.334); moved by (0.000, 0.000, 0.000); force (0.002, -0.001, 0.002); work (0.000)
C5: at (-3.256, 1.163, 0.332); moved by (0.000, 0.000, 0.000); force (-0.008, -0.004, -0.016); work (0.000)
O6: at (-3.458, 1.192, -1.047); moved by (0.000, 0.000, 0.000); force (0.010, -0.013, 0.012); work (0.000)
C7: at (-1.971, 0.505, 0.683); moved by (0.000, 0.000, 0.000); force (0.015, -0.024, 0.029); work (0.000)
C8: at (-1.135, 0.008, -0.229); moved by (0.000, 0.000, 0.000); force (0.024, -0.045, -0.048); work (0.000)
C9: at (0.125, -0.631, 0.213); moved by (0.000, 0.000, 0.000); force (0.025, 0.079, 0.199); work (0.000)
O10: at (0.503, -0.728, 1.349); moved by (0.000, 0.000, 0.000); force (0.004, -0.006, -0.065); work (0.000)
O11: at (0.807, -1.089, -0.868); moved by (0.000, 0.000, 0.000); force (0.857, 0.182, -0.514); work (0.000)
C12: at (2.021, -1.739, -0.641); moved by (0.000, 0.000, 0.000); force (-5.428, -3.788, 3.884); work (0.000)
C13: at (2.077, -2.902, 0.111); moved by (0.000, 0.000, 0.000); force (-1.039, -0.770, 0.776); work (0.000)
C14: at (3.298, -3.552, 0.245); moved by (0.000, 0.000, 0.000); force (0.032, -0.121, 0.056); work (0.000)
C15: at (4.438, -3.044, -0.371); moved by (0.000, 0.000, 0.000); force (1.207, -1.068, 0.418); work (0.000)
C16: at (4.359, -1.879, -1.123); moved by (0.000, 0.000, 0.000); force (6.455, -4.554, 1.419); work (0.000)
C17: at (3.169, -1.489, -1.088); moved by (0.026, -0.272, 0.175); force (-1.898, 13.149, -8.243); work (2.534)
H18: at (-1.850, 3.495, -0.725); moved by (0.000, 0.000, 0.000); force (0.003, -0.002, -0.021); work (0.000)
H19: at (-1.004, 3.207, 0.834); moved by (0.000, 0.000, 0.000); force (-0.018, 0.008, -0.010); work (0.000)
H20: at (-1.981, 4.688, 0.599); moved by (0.000, 0.000, 0.000); force (-0.004, 0.015, 0.002); work (0.000)
H21: at (-4.084, 0.688, 0.876); moved by (0.000, 0.000, 0.000); force (0.009, 0.007, -0.004); work (0.000)
H22: at (-4.247, 1.722, -1.208); moved by (0.000, 0.000, 0.000); force (-0.008, 0.005, -0.003); work (0.000)
H23: at (-1.727, 0.438, 1.736); moved by (0.000, 0.000, 0.000); force (-0.010, 0.007, -0.017); work (0.000)
H24: at (-1.349, 0.045, -1.286); moved by (0.000, 0.000, 0.000); force (0.002, 0.000, 0.009); work (0.000)
H25: at (1.187, -3.283, 0.588); moved by (0.000, 0.000, 0.000); force (0.014, -0.177, 0.113); work (0.000)
H26: at (3.356, -4.457, 0.831); moved by (0.000, 0.000, 0.000); force (0.011, 0.012, -0.007); work (0.000)
H27: at (5.383, -3.556, -0.263); moved by (0.000, 0.000, 0.000); force (0.017, -0.173, 0.107); work (0.000)
H28: at (5.240, -1.481, -1.605); moved by (0.000, 0.000, 0.000); force (-0.458, 0.290, -0.078); work (0.000)
H29: at (3.055, -0.312, -1.845); moved by (0.000, 0.000, 0.000); force (0.163, -2.997, 1.964); work (0.000)

Sum of the work: 2.534 eV. Energy above the relaxed shape: 2.941 eV